## Computed conformers (isolated molecules, atoms numbered as in the SMILES, hydrogens last, ±0.1 kcal/mol)

### COCNCN(C)C

conformer: shape | energy above the lowest (kcal/mol)
1: C1-O2-C3-N4 -179°; O2-C3-N4-C5 61°; C3-N4-C5-N6 170°; N4-C5-N6-C7 -68° | 0.00
2: C1-O2-C3-N4 -179°; O2-C3-N4-C5 63°; C3-N4-C5-N6 159°; N4-C5-N6-C7 66° | 0.94
3: C1-O2-C3-N4 -65°; O2-C3-N4-C5 -79°; C3-N4-C5-N6 176°; N4-C5-N6-C7 -68° | 1.50
4: C1-O2-C3-N4 -68°; O2-C3-N4-C5 170°; C3-N4-C5-N6 -178°; N4-C5-N6-C7 -170° | 2.41

### COCNCNC(C)=O

1: C1-O2-C3-N4 -180°; O2-C3-N4-C5 60°; C3-N4-C5-N6 -74°; N4-C5-N6-C7 -105°; C5-N6-C7-C8 175°; hydrogen bond N6-H···O2 2.23 Å | 0.00
2: C1-O2-C3-N4 67°; O2-C3-N4-C5 71°; C3-N4-C5-N6 61°; N4-C5-N6-C7 68°; C5-N6-C7-C8 178° | 0.82
3: C1-O2-C3-N4 -157°; O2-C3-N4-C5 64°; C3-N4-C5-N6 79°; N4-C5-N6-C7 -99°; C5-N6-C7-C8 177° | 1.60
4: C1-O2-C3-N4 160°; O2-C3-N4-C5 -64°; C3-N4-C5-N6 -81°; N4-C5-N6-C7 99°; C5-N6-C7-C8 -176° | 1.78
5: C1-O2-C3-N4 180°; O2-C3-N4-C5 -59°; C3-N4-C5-N6 -164°; N4-C5-N6-C7 -73°; C5-N6-C7-C8 176° | 2.09

### CS(=O)(=O)CNCBr

1: C1-S2-C5-N6 67°; S2-C5-N6-C7 -174°; C5-N6-C7-Br8 -62° | 0.00
2: C1-S2-C5-N6 -62°; S2-C5-N6-C7 -86°; C5-N6-C7-Br8 -65° | 0.08
3: C1-S2-C5-N6 172°; S2-C5-N6-C7 -91°; C5-N6-C7-Br8 -65° | 2.18
4: C1-S2-C5-N6 163°; S2-C5-N6-C7 172°; C5-N6-C7-Br8 61° | 2.37
5: C1-S2-C5-N6 96°; S2-C5-N6-C7 -62°; C5-N6-C7-Br8 -68° | 4.73

16
CS(=O)(=O)CNCBr conformer 1, 0.00 kcal/mol
C 2.266 -0.169 0.088
S 1.042 0.447 1.198
O 0.723 -0.594 2.133
O 1.442 1.742 1.656
C -0.399 0.666 0.175
N -0.871 -0.622 -0.274
C -1.922 -0.588 -1.207
Br -3.607 0.273 -0.535
H 1.883 -1.064 -0.393
H 2.512 0.604 -0.635
H 3.131 -0.403 0.703
H -0.127 1.293 -0.674
H -1.106 1.214 0.808
H -1.069 -1.221 0.517
H -1.665 0.007 -2.076
H -2.234 -1.586 -1.484

16
CS(=O)(=O)CNCBr conformer 2, 0.08 kcal/mol
C 1.605 1.111 1.080
S 1.235 -0.523 0.527
O 0.422 -1.154 1.527
O 2.445 -1.146 0.079
C 0.219 -0.265 -0.923
N -1.004 0.426 -0.597
C -2.083 -0.375 -0.165
Br -2.766 -1.631 -1.569
H 2.196 0.985 1.984
H 2.185 1.623 0.317
H 0.675 1.628 1.296
H 0.815 0.314 -1.625
H 0.067 -1.269 -1.333
H -1.276 1.064 -1.329
H -2.944 0.232 0.083
H -1.791 -1.021 0.652

16
CS(=O)(=O)CNCBr conformer 3, 2.18 kcal/mol
C 0.472 -2.275 0.885
S -0.040 -1.227 -0.440
O -1.183 -1.819 -1.066
O 1.116 -0.889 -1.220
C -0.561 0.264 0.424
N -0.821 1.288 -0.547
C 0.245 2.126 -0.898
Br 0.899 3.290 0.618
H 0.790 -3.204 0.419
H 1.302 -1.813 1.412
H -0.372 -2.458 1.545
H -1.467 0.008 0.969
H 0.231 0.538 1.128
H -1.688 1.773 -0.390
H -0.044 2.837 -1.660
H 1.123 1.559 -1.179

16
CS(=O)(=O)CNCBr conformer 4, 2.37 kcal/mol
C 0.847 2.300 0.806
S 1.292 0.692 0.234
O 2.136 0.084 1.216
O 1.725 0.799 -1.131
C -0.286 -0.155 0.191
N -0.118 -1.327 -0.626
C -1.195 -2.219 -0.637
Br -2.922 -1.437 -1.344
H 0.380 2.215 1.784
H 0.190 2.774 0.084
H 1.782 2.849 0.888
H -0.541 -0.438 1.211
H -1.033 0.547 -0.196
H 0.219 -1.086 -1.548
H -1.466 -2.538 0.362
H -1.009 -3.058 -1.294

### CS(=O)(=O)CNCC(=O)O

1: C1-S2-C5-N6 -64°; S2-C5-N6-C7 -60°; C5-N6-C7-C8 97°; N6-C7-C8-O9 16°; C7-C8-O10-H19 -179° | 0.00
2: C1-S2-C5-N6 61°; S2-C5-N6-C7 87°; C5-N6-C7-C8 70°; N6-C7-C8-O9 5°; C7-C8-O10-H19 -179° | 0.68
3: C1-S2-C5-N6 66°; S2-C5-N6-C7 -171°; C5-N6-C7-C8 75°; N6-C7-C8-O9 -6°; C7-C8-O10-H19 179° | 1.96
4: C1-S2-C5-N6 -63°; S2-C5-N6-C7 179°; C5-N6-C7-C8 167°; N6-C7-C8-O9 -18°; C7-C8-O10-H19 177° | 2.70
5: C1-S2-C5-N6 166°; S2-C5-N6-C7 68°; C5-N6-C7-C8 -173°; N6-C7-C8-O9 17°; C7-C8-O10-H19 -177° | 2.83

19
CS(=O)(=O)CNCC(=O)O conformer 1, 0.00 kcal/mol
C -2.177 -0.070 -0.541
S -1.039 -1.313 -0.019
O -0.017 -1.431 -1.025
O -1.782 -2.472 0.386
C -0.268 -0.639 1.468
N 0.532 0.542 1.341
C 1.687 0.472 0.471
C 1.423 1.017 -0.913
O 0.476 1.703 -1.204
O 2.408 0.716 -1.765
H -1.628 0.836 -0.786
H -2.915 0.088 0.241
H -2.656 -0.474 -1.431
H 0.332 -1.481 1.819
H -1.075 -0.478 2.181
H -0.025 1.355 1.118
H 2.042 -0.552 0.383
H 2.503 1.068 0.887
H 2.178 1.115 -2.613

19
CS(=O)(=O)CNCC(=O)O conformer 2, 0.68 kcal/mol
C -1.233 -1.508 2.085
S 0.163 -1.624 1.013
O 0.380 -3.000 0.675
O 1.228 -0.850 1.588
C -0.379 -0.798 -0.478
N -0.720 0.582 -0.218
C 0.398 1.497 -0.297
C 0.905 1.702 -1.709
O 0.395 1.244 -2.698
O 1.997 2.483 -1.733
H -2.053 -2.081 1.663
H -0.913 -1.941 3.030
H -1.491 -0.461 2.204
H -1.247 -1.347 -0.834
H 0.441 -0.956 -1.187
H -1.439 0.867 -0.867
H 0.108 2.472 0.094
H 1.213 1.138 0.329
H 2.250 2.580 -2.660

19
CS(=O)(=O)CNCC(=O)O conformer 3, 1.96 kcal/mol
C -1.625 -1.897 -0.379
S -2.225 -0.283 -0.007
O -3.083 -0.352 1.139
O -2.693 0.322 -1.223
C -0.757 0.600 0.475
N 0.122 0.711 -0.665
C 1.435 1.221 -0.347
C 2.281 0.176 0.343
O 1.914 -0.911 0.699
O 3.532 0.633 0.533
H -1.242 -2.348 0.531
H -2.480 -2.452 -0.757
H -0.848 -1.808 -1.132
H -1.129 1.548 0.883
H -0.280 0.028 1.268
H -0.321 1.269 -1.381
H 1.435 2.110 0.298
H 1.947 1.500 -1.266
H 4.017 -0.068 0.987

19
CS(=O)(=O)CNCC(=O)O conformer 4, 2.70 kcal/mol
C -0.091 -0.852 2.645
S 0.182 0.822 2.164
O -0.580 1.684 3.019
O 1.595 1.017 2.008
C -0.534 0.922 0.536
N 0.167 0.040 -0.361
C -0.383 0.061 -1.698
C 0.560 -0.625 -2.650
O 1.721 -0.839 -2.433
O -0.053 -0.937 -3.805
H 0.324 -1.502 1.881
H 0.434 -0.976 3.588
H -1.157 -1.014 2.778
H -1.583 0.636 0.621
H -0.484 1.992 0.293
H 1.154 0.271 -0.388
H -1.347 -0.448 -1.724
H -0.547 1.073 -2.095
H 0.621 -1.324 -4.379